## Bonds broken and formed, calculated (isolated molecules, 298.15 K, bond dissociation enthalpies in kJ/mol, machine-learned potential, ±2 kJ/mol)

C#CCC=Cc1cccc(OC(C)=O)c1 + methane (C) → acetone (CC(C)=O) + C#CCC=Cc1cccc(O)c1
Broken: C-O in C#CCC=Cc1cccc(OC(C)=O)c1 319.0, C-H in methane (C) 438.0
Formed: C-C in acetone (CC(C)=O) 352.2, O-H in C#CCC=Cc1cccc(O)c1 366.3
ΔH = 757.0 - 718.5 = 38.5 kJ/mol

NCC=Cc1cccc(CN)c1 + hydrogen ([H][H]) → Cc1cccc(C=CCN)c1 + ammonia (N)
Broken: C-N in NCC=Cc1cccc(CN)c1 305.5, H-H in hydrogen ([H][H]) 435.4
Formed: C-H in Cc1cccc(C=CCN)c1 374.4, N-H in ammonia (N) 448.6
ΔH = 740.9 - 823.0 = -82.1 kJ/mol

CSCSCC(C)=O + chlorine (ClCl) → hydrogen chloride (Cl) + CSCSCC(=O)CCl
Broken: H-C in CSCSCC(C)=O 402.7, Cl-Cl in chlorine (ClCl) 242.0
Formed: H-Cl in hydrogen chloride (Cl) 431.1, C-Cl in CSCSCC(=O)CCl 315.3
ΔH = 644.7 - 746.4 = -101.7 kJ/mol

CCCC(=O)C=CCCl + hydrogen chloride (Cl) → CCCC(=O)Cl + C=CCCl
Broken: C-C in CCCC(=O)C=CCCl 403.2, Cl-H in hydrogen chloride (Cl) 431.1
Formed: C-Cl in CCCC(=O)Cl 354.5, C-H in C=CCCl 467.0
ΔH = 834.3 - 821.5 = 12.8 kJ/mol